A molecule relaxed and distorted: calculated positions (Å); atoms in the order of the SMILES, hydrogens last

CC(=O)/C=C\C=C\C(N)=O:

3.48 eV higher:
19
positions
C 1.68 -3.18 -0.91
C 0.86 -1.95 -0.52
O 0.03 -1.97 0.68
C 1.31 -0.67 -1.10
C 0.83 0.56 -0.95
C -0.27 0.91 0.04
C -0.88 2.12 0.19
C -1.86 2.67 1.04
N -2.25 1.78 2.08
O -2.27 3.74 1.01
H 1.27 -3.97 -0.33
H 1.25 -3.37 -1.98
H 2.65 -3.05 -0.80
H 1.90 -0.73 -1.89
H 1.11 1.32 -1.63
H -0.76 0.05 0.60
H -0.43 2.95 -0.48
H -2.84 2.23 2.71
H -1.60 0.91 2.36

Relaxed:
19
positions
C 1.63 -3.16 -0.89
C 0.94 -1.91 -0.39
O 0.17 -1.95 0.55
C 1.27 -0.67 -1.13
C 0.71 0.54 -0.94
C -0.33 0.88 0.02
C -0.78 2.14 0.14
C -1.85 2.58 1.07
N -2.23 1.70 2.04
O -2.36 3.68 0.95
H 1.33 -4.01 -0.29
H 1.38 -3.33 -1.93
H 2.71 -3.03 -0.83
H 2.02 -0.77 -1.90
H 1.06 1.36 -1.57
H -0.72 0.07 0.61
H -0.39 2.93 -0.48
H -2.88 2.04 2.72
H -1.67 0.90 2.27